# Enthalpies of isomers (computed, gas phase, 298.15 K)

## C13H17NO (±0.7 kcal/mol)

isomer: enthalpy above the lowest of these (kcal/mol)
- NC(=O)[C@H]1CCC[C@@H](c2ccccc2)C1: 0.0
- Nc1ccc([C@@H]2CC[C@@H](C=O)CC2)cc1: 18.2
- CC(=O)NC/C=C\CCc1ccccc1: 21.3
- CC(C)/C=C/C(=O)Cc1ccc(N)cc1: 28.7
- c1ccc2c(c1)CC[C@H]1NCCCO[C@@H]21: 31.5
- Nc1ccc(CC(=O)CC2CCC2)cc1: 36.8
- CN(CC1CC1)C(=O)Cc1ccccc1: 37.9
- CC(=O)c1cccc(/C=C/CN(C)C)c1: 42.6
- Cc1ccc(CC(=N)OCC2CC2)cc1: 44.5
- CN(C)CC(=O)/C=C/Cc1ccccc1: 48.1
- CN(C)c1cccc(C(=O)CC2CC2)c1: 52.0
- COC/C(=C\c1ccc(N)cc1)C1CC1: 64.2

## C5H8N2O3 (±0.2 kcal/mol)

- NCC(=O)/C=C\C[N+](=O)[O-]: 0.0
- NCC(=O)/C=C/C[N+](=O)[O-]: 0.4

## C15H22ClNO3 (±0.9 kcal/mol)

- C#CCC(=O)N[C@H]1C[C@H](C(=O)O)[C@@H](Cl)C[C@H]1C(C)(C)C: 0.0
- C#C[C@H]1[C@H]2CC[C@@](CCO)(OCC(N)=O)C[C@H]2C[C@@H]1Cl: 29.5